Pair of linked rings of single atoms of H, O and Si, Si8H8O8, calculated

Start (Å):
Si 2.49 -0.02 0.05
O 2.09 1.28 -0.03
H 1.17 2.03 -0.05
Si 0.04 2.34 0.08
O -1.21 2.13 -0.01
H -2.00 1.14 -0.00
Si -2.31 0.08 -0.04
O -1.99 -1.11 0.03
H -1.38 -2.12 -0.09
Si -0.01 -2.34 -0.04
O 1.07 -2.05 -0.03
H 2.01 -1.24 -0.04
Si 4.91 0.03 0.01
O 4.53 0.03 1.22
H 3.58 -0.11 1.97
Si 2.45 -0.12 2.25
O 1.20 0.05 2.03
H 0.40 -0.02 1.08
Si 0.11 0.05 -0.02
O 0.39 -0.09 -1.10
H 1.14 0.04 -2.19
Si 2.51 -0.06 -2.27
O 3.59 -0.03 -2.04
H 4.53 0.02 -1.19

Relaxed: Si8H8O8
Energy released: 98.1 eV, ±2%

Relaxed positions (Å):
Si 2.34 1.19 0.09
O 2.31 0.60 -1.59
H 1.42 0.37 -1.98
Si 0.11 1.98 0.47
O -0.24 1.43 2.09
H -0.27 2.13 2.75
Si -3.08 0.40 -0.73
O -3.67 -0.11 0.73
H -3.11 -0.59 1.34
Si -0.03 -2.00 0.84
O 1.80 -1.97 0.44
H 2.27 -2.01 -0.44
Si 4.59 0.89 -0.10
O 5.44 0.49 1.25
H 4.95 0.09 1.99
Si 2.40 -0.82 1.65
O 0.69 -0.93 2.16
H 0.26 -0.03 2.33
Si -0.73 -0.05 -0.51
O -0.06 -0.13 -2.09
H -0.66 -0.10 -2.83
Si 3.63 -0.70 -1.69
O 4.24 -0.50 -3.20
H 4.71 0.30 -3.42


Spring of single atoms of H and O, H16O9

Start (Å):
H (1.58, 0.12, -0.00); O (1.19, 0.85, 0.26); H (0.46, 1.39, 0.36); O (-0.61, 1.50, 0.66); O (-1.38, 0.82, 0.83); H (-1.55, -0.11, 1.10); O (-1.07, -1.17, 1.20); H (-0.17, -1.54, 1.41); H (0.70, -1.39, 1.65); H (1.36, -0.70, 1.84); H (1.52, 0.43, 2.09); H (1.03, 1.15, 2.31); O (0.09, 1.57, 2.52); H (-0.75, 1.35, 2.70); H (-1.42, 0.50, 2.85); O (-1.52, -0.47, 3.20); O (-0.97, -1.15, 3.32); O (-0.10, -1.61, 3.60); H (0.88, -1.21, 3.77); H (1.45, -0.52, 3.96); H (1.53, 0.55, 4.18); O (0.93, 1.24, 4.40); H (0.04, 1.56, 4.57); H (-1.01, 1.17, 4.75); H (-1.58, 0.38, 4.92)

Relaxed: HO3, 4 H2O (water), O2 (oxygen), 3 H2 (hydrogen) and H
Energy released: 45.7 eV, ±2%

Heated to 2200 K, 1.5 ps at each temperature: 4 H2O, HO2, 3 H2 (hydrogen), HO and O2 (oxygen)


Table of single atoms of C, Cl and Mg, C8Cl6Mg7

Start (Å):
C -4.03 -2.66 0.07
Mg -0.18 -2.63 0.05
C 1.60 -2.64 0.07
Cl 3.63 -2.71 -0.03
Mg 3.91 -1.03 -0.00
C 3.98 0.70 -0.04
Cl 3.97 2.68 0.05
Mg 2.08 2.57 -0.02
C 0.12 2.65 0.13
Cl -1.63 2.72 0.02
Mg -3.58 2.60 -0.02
C -3.97 1.16 -0.01
Cl -3.89 -0.73 0.07
Mg -3.93 -2.67 -2.02
C -3.91 -2.71 -3.98
Cl -4.04 2.58 -2.02
Mg -3.95 2.67 -3.97
C 4.03 -2.67 -1.96
Cl 4.00 -2.65 -3.92
Mg 4.03 2.64 -1.98
C 3.88 2.62 -4.00

Relaxed: C8Cl6Mg7
Energy released: 33.1 eV, ±2%

Relaxed positions (Å):
C -2.98 -2.35 -0.73
Mg -1.38 -0.88 -0.67
C 0.69 -0.38 -0.89
Cl 1.79 -1.62 -0.03
Mg 2.74 -0.24 -1.75
C 3.30 1.81 -1.67
Cl 3.13 3.17 -0.52
Mg 1.13 1.84 -1.13
C -0.77 2.70 -1.44
Cl -1.38 3.24 0.26
Mg -3.14 1.64 1.03
C -3.11 0.44 -0.68
Cl -4.12 -1.02 -0.76
Mg -3.75 -4.25 -0.71
C -4.29 -6.21 -0.73
Cl -3.89 2.03 3.06
Mg -2.54 1.80 -2.07
C 4.21 -0.68 -3.23
Cl 4.85 -1.96 -4.06
Mg 4.96 1.44 -2.92
C 6.68 1.98 -3.90